**Calculated effects of one substituent (gas phase)**

Length of the C-C bond:

substituent: molecule | length of the C-C bond (Å)
- chloro: CC#Cc1cccc(CCl)c1 | 1.494
- carbamoyl: CC#Cc1cccc(CC(N)=O)c1 | 1.502
- H: CC#Cc1cccc(C)c1 | 1.503
- isopropyl: CC#Cc1cccc(CC(C)C)c1 | 1.504
- 4-pyridyl: CC#Cc1cccc(Cc2ccncc2)c1 | 1.506
- 4-chlorophenyl: CC#Cc1cccc(Cc2ccc(Cl)cc2)c1 | 1.506
- propynyl: CC#CCc1cccc(C#CC)c1 | 1.512

Length of the C=O bond:

substituent: molecule | length of the C=O bond (Å)
- nitro: CS(=O)(=O)N(C(=O)O)[N+](=O)[O-] | 1.189
- acetamido: CC(=O)NN(C(=O)O)S(C)(=O)=O | 1.194
- 4-aminophenyl: CS(=O)(=O)N(C(=O)O)c1ccc(N)cc1 | 1.195
- amino: CS(=O)(=O)N(N)C(=O)O | 1.200
- aminomethyl: CS(=O)(=O)N(CN)C(=O)O | 1.200
- H: CS(=O)(=O)NC(=O)O | 1.201